Bond strengths, calculated (isolated molecules, 298.15 K, some bonds left out, ±0.02 eV)

CN(C)C(N)C(=O)NCS:

bond: radicals formed; bond dissociation enthalpy (eV)
- C-S: [CH2]NC(=O)C(N)N(C)C + [SH]; 2.990
- C-N: C[N]C + N[CH]C(=O)NCS; 3.063
- C-N: CN(C)[CH]C(=O)NCS + [NH2]; 3.472
- C-N: [CH3] + C[N]C(N)C(=O)NCS; 3.503
- C-H: CN(C)[C](N)C(=O)NCS + [H]; 3.619
- C-C: CN(C)[CH]N + O=[C]NCS; 3.684
- S-H: CN(C)C(N)C(=O)NC[S] + [H]; 3.832
- C-H: CN(C)C(N)C(=O)N[CH]S + [H]; 3.999
- C-N: CN(C)C(N)C([NH])=O + [CH2]S; 4.074
- C-H: [CH2]N(C)C(N)C(=O)NCS + [H]; 4.120
- C-N: CN(C)C(N)[C]=O + [NH]CS; 4.369
- N-H: CN(C)C([NH])C(=O)NCS + [H]; 4.379
- N-H: CN(C)C(N)C(=O)[N]CS + [H]; 4.820

CN(C)C(N)C(=O)NC[N+](=O)[O-]:

- C-N: [CH2]NC(=O)C(N)N(C)C + O=[N+][O-]; 2.374
- C-N: C[N]C + N[CH]C(=O)NC[N+](=O)[O-]; 2.831
- C-N: CN(C)[CH]C(=O)NC[N+](=O)[O-] + [NH2]; 3.366
- C-N: [CH3] + C[N]C(N)C(=O)NC[N+](=O)[O-]; 3.464
- C-H: CN(C)[C](N)C(=O)NC[N+](=O)[O-] + [H]; 3.502
- C-C: CN(C)[CH]N + O=[C]NC[N+](=O)[O-]; 3.727
- C-H: CN(C)C(N)C(=O)N[CH][N+](=O)[O-] + [H]; 3.935
- C-H: [CH2]N(C)C(N)C(=O)NC[N+](=O)[O-] + [H]; 4.075
- C-N: CN(C)C(N)[C]=O + [NH]C[N+](=O)[O-]; 4.318
- C-N: CN(C)C(N)C([NH])=O + [CH2][N+](=O)[O-]; 4.328
- N-H: CN(C)C([NH])C(=O)NC[N+](=O)[O-] + [H]; 4.378
- N-H: CN(C)C(N)C(=O)[N]C[N+](=O)[O-] + [H]; 4.969

CN(C)C(N)C(=O)NCc1ccccc1:

- C-N: C[N]C + N[CH]C(=O)NCc1ccccc1; 3.111
- C-N: CN(C)[CH]C(=O)NCc1ccccc1 + [NH2]; 3.368
- C-N: [CH3] + C[N]C(N)C(=O)NCc1ccccc1; 3.492
- C-H: CN(C)C(N)C(=O)N[CH]c1ccccc1 + [H]; 3.568
- C-H: CN(C)[C](N)C(=O)NCc1ccccc1 + [H]; 3.645
- C-C: CN(C)[CH]N + O=[C]NCc1ccccc1; 3.652
- C-N: CN(C)C(N)C([NH])=O + [CH2]c1ccccc1; 3.789
- C-H: [CH2]N(C)C(N)C(=O)NCc1ccccc1 + [H]; 4.055
- C-C: [CH2]NC(=O)C(N)N(C)C + [c]1ccccc1; 4.177
- N-H: CN(C)C([NH])C(=O)NCc1ccccc1 + [H]; 4.369
- C-N: CN(C)C(N)[C]=O + [NH]Cc1ccccc1; 4.403
- N-H: CN(C)C(N)C(=O)[N]Cc1ccccc1 + [H]; 4.788
- C-H: CN(C)C(N)C(=O)NCc1[c]cccc1 + [H]; 4.875
- C-H: CN(C)C(N)C(=O)NCc1c[c]ccc1 + [H]; 4.879
- C-H: CN(C)C(N)C(=O)NCc1cc[c]cc1 + [H]; 4.890

CN(C)CNC(=O)C(N)C(=O)O:

- C-C: CN(C)CN[C]=O + N[CH]C(=O)O; 3.145
- C-N: C[N]C + [CH2]NC(=O)C(N)C(=O)O; 3.304
- C-H: CN(C)CNC(=O)[C](N)C(=O)O + [H]; 3.312
- C-C: CN(C)CNC(=O)[CH]N + O=[C]O; 3.458
- C-N: [CH3] + C[N]CNC(=O)C(N)C(=O)O; 3.544
- C-N: CN(C)CNC(=O)[CH]C(=O)O + [NH2]; 3.636
- C-H: CN(C)[CH]NC(=O)C(N)C(=O)O + [H]; 3.994
- C-H: [CH2]N(C)CNC(=O)C(N)C(=O)O + [H]; 4.024
- C-N: [CH2]N(C)C + [NH]C(=O)C(N)C(=O)O; 4.094
- N-H: CN(C)CNC(=O)C([NH])C(=O)O + [H]; 4.398
- C-N: CN(C)C[NH] + NC([C]=O)C(=O)O; 4.561
- N-H: CN(C)C[N]C(=O)C(N)C(=O)O + [H]; 4.953
- C-O: CN(C)CNC(=O)C(N)[C]=O + [OH]; 4.973

CN(C)CNC(=O)C(N)C=O:

- C-C: CN(C)CN[C]=O + N[CH]C=O; 2.859
- C-C: CN(C)CNC(=O)[CH]N + [CH]=O; 3.011
- C-N: C[N]C + [CH2]NC(=O)C(N)C=O; 3.281
- C-H: CN(C)CNC(=O)[C](N)C=O + [H]; 3.356
- C-N: CN(C)CNC(=O)[CH]C=O + [NH2]; 3.458
- C-N: [CH3] + C[N]CNC(=O)C(N)C=O; 3.484
- C-H: CN(C)[CH]NC(=O)C(N)C=O + [H]; 4.001
- C-H: [CH2]N(C)CNC(=O)C(N)C=O + [H]; 4.050
- C-H: CN(C)CNC(=O)C(N)[C]=O + [H]; 4.057
- C-N: [CH2]N(C)C + [NH]C(=O)C(N)C=O; 4.169
- N-H: CN(C)CNC(=O)C([NH])C=O + [H]; 4.428
- C-N: CN(C)C[NH] + NC([C]=O)C=O; 4.454
- N-H: CN(C)C[N]C(=O)C(N)C=O + [H]; 4.877

CN(C)CNC(=O)C(N)CO:

- C-C: CN(C)CNC(=O)[CH]N + [CH2]O; 3.214
- C-N: C[N]C + [CH2]NC(=O)C(N)CO; 3.265
- C-N: [CH3] + C[N]CNC(=O)C(N)CO; 3.476
- C-C: CN(C)CN[C]=O + N[CH]CO; 3.662
- C-N: CN(C)CNC(=O)[CH]CO + [NH2]; 3.684
- C-H: CN(C)CNC(=O)[C](N)CO + [H]; 3.838
- C-H: CN(C)[CH]NC(=O)C(N)CO + [H]; 4.007
- C-H: [CH2]N(C)CNC(=O)C(N)CO + [H]; 4.050
- C-N: [CH2]N(C)C + [NH]C(=O)C(N)CO; 4.065
- C-H: CN(C)CNC(=O)C(N)[CH]O + [H]; 4.189
- C-O: [CH2]C(N)C(=O)NCN(C)C + [OH]; 4.234
- C-N: CN(C)C[NH] + NC([C]=O)CO; 4.354
- N-H: CN(C)CNC(=O)C([NH])CO + [H]; 4.413
- O-H: CN(C)CNC(=O)C(N)C[O] + [H]; 4.637
- N-H: CN(C)C[N]C(=O)C(N)CO + [H]; 4.795

CN(C)CNC(=O)C(N)F:

- C-N: C[N]C + [CH2]NC(=O)C(N)F; 3.282
- C-N: [CH3] + C[N]CNC(=O)C(N)F; 3.468
- C-C: CN(C)CN[C]=O + N[CH]F; 3.695
- C-H: CN(C)CNC(=O)[C](N)F + [H]; 3.820
- C-N: CN(C)CNC(=O)[CH]F + [NH2]; 3.823
- C-N: [CH2]N(C)C + [NH]C(=O)C(N)F; 3.995
- C-H: [CH2]N(C)CNC(=O)C(N)F + [H]; 4.056
- C-H: CN(C)[CH]NC(=O)C(N)F + [H]; 4.081
- C-N: CN(C)C[NH] + NC(F)[C]=O; 4.310
- C-F: CN(C)CNC(=O)[CH]N + [F]; 4.366
- N-H: CN(C)CNC(=O)C([NH])F + [H]; 4.435
- N-H: CN(C)C[N]C(=O)C(N)F + [H]; 4.704

CN(C)CNC(=O)C(N)N(C)C:

- C-N: CN(C)CNC(=O)[CH]N + C[N]C; 2.932
- C-N: C[N]C + [CH2]NC(=O)C(N)N(C)C; 3.280
- C-N: CN(C)[CH]C(=O)NCN(C)C + [NH2]; 3.467
- C-N: C[N]C(N)C(=O)NCN(C)C + [CH3]; 3.471
- C-N: [CH3] + C[N]CNC(=O)C(N)N(C)C; 3.527
- C-C: CN(C)CN[C]=O + CN(C)[CH]N; 3.603
- C-H: CN(C)CNC(=O)[C](N)N(C)C + [H]; 3.631
- C-H: [CH2]N(C)CNC(=O)C(N)N(C)C + [H]; 3.998
- C-H: CN(C)[CH]NC(=O)C(N)N(C)C + [H]; 4.012
- C-N: [CH2]N(C)C + CN(C)C(N)C([NH])=O; 4.067
- C-H: [CH2]N(C)C(N)C(=O)NCN(C)C + [H]; 4.125
- C-N: CN(C)C[NH] + CN(C)C(N)[C]=O; 4.389
- N-H: CN(C)CNC(=O)C([NH])N(C)C + [H]; 4.394
- N-H: CN(C)C[N]C(=O)C(N)N(C)C + [H]; 4.849